Computed positions (Å) and forces (kJ/mol/Å, ±0.9), a distorted molecule. Atoms in the order of the SMILES, hydrogens last

**N#Cc1ccc([SiH2]CS)cc1**

Energy above the relaxed shape: 47.8 kJ/mol

Positions:
N1 -2.782 -4.007 1.470
C2 -2.235 -3.032 1.166
C3 -1.557 -1.824 0.790
C4 -1.606 -1.382 -0.532
C5 -0.954 -0.208 -0.885
C6 -0.247 0.543 0.064
Si7 0.663 2.102 -0.418
C8 2.519 1.668 -0.698
S9 2.601 0.482 -2.139
C10 -0.215 0.080 1.385
C11 -0.861 -1.092 1.753
H12 -2.151 -1.955 -1.268
H13 -0.998 0.130 -1.912
H14 0.598 3.048 0.716
H15 0.028 2.682 -1.616
H16 2.947 2.604 -1.182
H17 3.007 1.379 0.075
H18 1.831 -0.461 -1.582
H19 0.313 0.643 2.143
H20 -0.835 -1.440 2.776

Forces:
N1 1.2 2.0 -0.8
C2 -0.4 -2.4 0.6
C3 -1.0 1.0 -0.1
C4 -0.2 -1.8 -1.3
C5 0.5 0.2 3.3
C6 -8.1 2.9 -4.0
Si7 77.7 -35.0 29.5
C8 -385.7 294.2 -655.5
S9 3.1 25.0 80.3
C10 -0.9 -1.9 0.1
C11 0.8 0.5 0.8
H12 0.4 0.4 0.3
H13 -0.8 0.1 -1.6
H14 -8.1 4.1 0.1
H15 17.6 -2.2 -4.1
H16 -17.8 -99.2 86.5
H17 320.1 -183.1 472.2
H18 0.9 -5.9 -7.0
H19 0.7 1.4 1.0
H20 0.0 -0.3 -0.5